# Conformers (computed, gas phase, atoms numbered as in the SMILES, hydrogens last, ±0.4 kJ/mol)

## C[Si](C)(C)[C@@H]1CC[C@@H]2CCC[C@@H]2C1

{"conformer": "1", "shape": "C1-Si2-C5-C6 -178°; Si2 on C5 equatorial; C9 on C8 axial; C11 on C12 equatorial", "delta_e_kj_per_mol": 0.00}
{"conformer": "2", "shape": "C1-Si2-C5-C6 -50°", "delta_e_kj_per_mol": 11.21}
{"conformer": "3", "shape": "C1-Si2-C5-C6 -64°", "delta_e_kj_per_mol": 11.39}
{"conformer": "4", "shape": "C1-Si2-C5-C6 -172°", "delta_e_kj_per_mol": 13.07}
{"conformer": "5", "shape": "C1-Si2-C5-C6 -173°", "delta_e_kj_per_mol": 22.54}

## C[Si](C)(C)[C@@H]1CC[C@@H]2CCC[C@H]2C1

{"conformer": "1", "shape": "C1-Si2-C5-C6 -64°", "delta_e_kj_per_mol": 0.00}
{"conformer": "2", "shape": "C1-Si2-C5-C6 54°", "delta_e_kj_per_mol": 0.03}

## C[Si](C)(C)[C@@H]1CC[C@H]2CCC[C@H]2C1

{"conformer": "1", "shape": "C1-Si2-C5-C6 -59°; Si2 on C5 equatorial; C9 on C8 equatorial; C11 on C12 axial", "delta_e_kj_per_mol": 0.00}
{"conformer": "2", "shape": "C1-Si2-C5-C6 -47°", "delta_e_kj_per_mol": 13.01}
{"conformer": "3", "shape": "C1-Si2-C5-C6 175°", "delta_e_kj_per_mol": 14.71}

## C[Si](C)(C)[C@@H]1CC[C@@H]2CCC[C@@H]2N1

{"conformer": "1", "shape": "C1-Si2-C5-C6 -167°; Si2 on C5 equatorial; C9 on C8 axial; C11 on C12 equatorial", "delta_e_kj_per_mol": 0.00}
{"conformer": "2", "shape": "C1-Si2-C5-C6 51°", "delta_e_kj_per_mol": 9.80}
{"conformer": "3", "shape": "C1-Si2-C5-C6 179°", "delta_e_kj_per_mol": 10.77}
{"conformer": "4", "shape": "C1-Si2-C5-C6 74°", "delta_e_kj_per_mol": 10.84}
{"conformer": "5", "shape": "C1-Si2-C5-C6 180°", "delta_e_kj_per_mol": 11.77}

## C[Si](C)(C)[C@@H]1CC[C@H]2CCC[C@@H]2N1

{"conformer": "1", "shape": "C1-Si2-C5-C6 -67°; Si2 on C5 equatorial; C9 on C8 equatorial; C11 on C12 equatorial", "delta_e_kj_per_mol": 0.00}
{"conformer": "2", "shape": "C1-Si2-C5-C6 -47°; Si2 on C5 equatorial; C9 on C8 equatorial; C11 on C12 equatorial", "delta_e_kj_per_mol": 3.29}

## C[Si](C)(C)[C@@H]1CC[C@H]2CCC[C@H]2N1

{"conformer": "1", "shape": "C1-Si2-C5-C6 172°; Si2 on C5 equatorial; C9 on C8 equatorial; C11 on C12 axial", "delta_e_kj_per_mol": 0.00}
{"conformer": "2", "shape": "C1-Si2-C5-C6 166°; Si2 on C5 axial; C9 on C8 axial; C11 on C12 equatorial", "delta_e_kj_per_mol": 7.42}
{"conformer": "3", "shape": "C1-Si2-C5-C6 74°", "delta_e_kj_per_mol": 10.61}
{"conformer": "4", "shape": "C1-Si2-C5-C6 64°", "delta_e_kj_per_mol": 14.88}